## Bond dissociation enthalpies (calculated, gas phase, 298.15 K, ±0.5 kcal/mol)

### OCc1ccccc1

bond: radicals formed; bond dissociation enthalpy (kcal/mol)
C-O: [OH] + [CH2]c1ccccc1; 81.3
C-C: [CH2]O + [c]1ccccc1; 99.0
O-H: [O]Cc1ccccc1 + [H]; 105.1
C-H: O[CH]c1ccccc1 + [H]; 83.3
C-H: OCc1[c]cccc1 + [H]; 112.6
C-H: OCc1c[c]ccc1 + [H]; 112.5
C-H: OCc1cc[c]cc1 + [H]; 112.9

### c1ccc(-c2ccccc2)cc1

C-C: [c]1ccccc1 + [c]1ccccc1; 117.8
C-H: [c]1ccc(-c2ccccc2)cc1 + [H]; 113.0
C-H: [c]1cccc(-c2ccccc2)c1 + [H]; 112.6
C-H: [c]1ccccc1-c1ccccc1 + [H]; 112.5

### c1ccc(-c2cccs2)cc1

C-C: [c]1ccccc1 + [c]1cccs1; 123.0
C-H: [c]1ccc(-c2cccs2)cc1 + [H]; 112.8
C-H: [c]1cccc(-c2cccs2)c1 + [H]; 112.3
C-H: [c]1ccccc1-c1cccs1 + [H]; 112.3
C-H: [c]1ccsc1-c1ccccc1 + [H]; 114.8
C-H: [c]1csc(-c2ccccc2)c1 + [H]; 115.1
C-H: [c]1ccc(-c2ccccc2)s1 + [H]; 117.3

### c1ccc(Oc2ccccc2)cc1

C-O: [c]1ccccc1 + [O]c1ccccc1; 80.8
C-H: [c]1ccc(Oc2ccccc2)cc1 + [H]; 113.5
C-H: [c]1cccc(Oc2ccccc2)c1 + [H]; 112.5
C-H: [c]1ccccc1Oc1ccccc1 + [H]; 113.6

### C#CCC(=O)c1cccc(-c2ccccc2)c1

C-C: [C]#C + [CH2]C(=O)c1cccc(-c2ccccc2)c1; 118.1
C-C: C#C[CH2] + O=[C]c1cccc(-c2ccccc2)c1; 71.8
C-C: C#CC[C]=O + [c]1cccc(-c2ccccc2)c1; 99.2
C-C: C#CCC(=O)c1c[c]ccc1 + [c]1ccccc1; 118.5
C-H: [C]#CCC(=O)c1cccc(-c2ccccc2)c1 + [H]; 133.6
C-H: C#C[CH]C(=O)c1cccc(-c2ccccc2)c1 + [H]; 85.8
C-H: C#CCC(=O)c1[c]ccc(-c2ccccc2)c1 + [H]; 112.8
C-H: C#CCC(=O)c1c[c]cc(-c2ccccc2)c1 + [H]; 112.7
C-H: C#CCC(=O)c1cc[c]c(-c2ccccc2)c1 + [H]; 112.7
C-H: C#CCC(=O)c1cccc(-c2[c]cccc2)c1 + [H]; 112.5
C-H: C#CCC(=O)c1cccc(-c2c[c]ccc2)c1 + [H]; 112.7
C-H: C#CCC(=O)c1cccc(-c2cc[c]cc2)c1 + [H]; 113.0
C-H: C#CCC(=O)c1[c]c(-c2ccccc2)ccc1 + [H]; 111.6